Calculated torsional profiles of C=CCOC#N (gas phase, the rest relaxed at each angle, atoms numbered as in the SMILES, hydrogens last, ±0.4 kJ/mol)

C1-C2-C3-O4 angle (degrees): torsional energy (kJ/mol)
0: 1.0
60: 9.5
120: 0.0
180: 8.5
240: 0.0
300: 9.5